Computed conformers (gas phase, atoms numbered as in the SMILES, hydrogens last, machine-learned potential, ±0.1 kcal/mol)

C[C@@H](Sc1ncc2c(n1)O[C@@H](C[Si](C)(C)C)O2)c1ccccc1:

| conformer | shape | ΔE (kcal/mol) |
| --- | --- | --- |
| 1 | C1-C2-S3-C4 -168°; C2-S3-C4-N5 12°; O10-C11-C12-Si13 54°; C11-C12-Si13-C14 55°; C1-C2-C18-C19 115° | 0.00 |
| 2 | C1-C2-S3-C4 -169°; C2-S3-C4-N5 9°; O10-C11-C12-Si13 176°; C11-C12-Si13-C14 163°; C1-C2-C18-C19 -68° | 0.03 |
| 3 | C1-C2-S3-C4 -76°; C2-S3-C4-N5 -3°; O10-C11-C12-Si13 174°; C11-C12-Si13-C14 161°; C1-C2-C18-C19 124° | 0.34 |
| 4 | C1-C2-S3-C4 -168°; C2-S3-C4-N5 -171°; O10-C11-C12-Si13 55°; C11-C12-Si13-C14 58°; C1-C2-C18-C19 -64° | 0.42 |
| 5 | C1-C2-S3-C4 -74°; C2-S3-C4-N5 -4°; O10-C11-C12-Si13 60°; C11-C12-Si13-C14 -62°; C1-C2-C18-C19 -56° | 0.50 |

C[C@@H](Sc1ncc2c(n1)O[C@H](C[Si](C)(C)C)O2)c1ccccc1:

| conformer | shape | ΔE (kcal/mol) |
| --- | --- | --- |
| 1 | C1-C2-S3-C4 -171°; C2-S3-C4-N5 -169°; O10-C11-C12-Si13 -57°; C11-C12-Si13-C14 63°; C1-C2-C18-C19 -73° | 0.00 |
| 2 | C1-C2-S3-C4 -172°; C2-S3-C4-N5 -168°; O10-C11-C12-Si13 -62°; C11-C12-Si13-C14 177°; C1-C2-C18-C19 104° | 0.01 |
| 3 | C1-C2-S3-C4 -168°; C2-S3-C4-N5 8°; O10-C11-C12-Si13 55°; C11-C12-Si13-C14 161°; C1-C2-C18-C19 112° | 0.53 |
| 4 | C1-C2-S3-C4 -170°; C2-S3-C4-N5 12°; O10-C11-C12-Si13 56°; C11-C12-Si13-C14 158°; C1-C2-C18-C19 111° | 0.73 |
| 5 | C1-C2-S3-C4 -167°; C2-S3-C4-N5 8°; O10-C11-C12-Si13 -56°; C11-C12-Si13-C14 -177°; C1-C2-C18-C19 112° | 0.88 |

C[C@@H](Sc1ncnc2n[nH]cc12)[C@@]1(Cl)CCNN1:

| conformer | shape | ΔE (kcal/mol) |
| --- | --- | --- |
| 1 | C1-C2-S3-C4 -139°; C2-S3-C4-N5 -5°; C1-C2-C13-Cl14 66° | 0.00 |
| 2 | C1-C2-S3-C4 -91°; C2-S3-C4-N5 -1°; C1-C2-C13-Cl14 55° | 0.96 |
| 3 | C1-C2-S3-C4 -122°; C2-S3-C4-N5 4°; C1-C2-C13-Cl14 -60° | 1.13 |
| 4 | C1-C2-S3-C4 -81°; C2-S3-C4-N5 0°; C1-C2-C13-Cl14 172° | 2.37 |

C[C@@H](Sc1nnc(COc2ccco2)o1)[C@@H]1SC[C@H]2CCC[C@H]21:

| conformer | shape | ΔE (kcal/mol) |
| --- | --- | --- |
| 1 | C1-C2-S3-C4 -161°; C2-S3-C4-N5 4°; N6-C7-C8-O9 124°; C7-C8-O9-C10 -71°; C8-O9-C10-C11 4° | 0.00 |
| 2 | C1-C2-S3-C4 66°; C2-S3-C4-N5 123°; N6-C7-C8-O9 -107°; C7-C8-O9-C10 73°; C8-O9-C10-C11 -130° | 0.48 |
| 3 | C1-C2-S3-C4 -86°; C2-S3-C4-N5 -4°; N6-C7-C8-O9 102°; C7-C8-O9-C10 88°; C8-O9-C10-C11 -6° | 0.93 |
| 4 | C1-C2-S3-C4 66°; C2-S3-C4-N5 -2°; N6-C7-C8-O9 124°; C7-C8-O9-C10 -71°; C8-O9-C10-C11 3° | 0.99 |
| 5 | C1-C2-S3-C4 -160°; C2-S3-C4-N5 2°; N6-C7-C8-O9 107°; C7-C8-O9-C10 89°; C8-O9-C10-C11 -8° | 1.68 |

C[C@@H](Sc1nnc(COc2ccco2)o1)[C@H]1SC[C@@H]2CCC[C@@H]21:

| conformer | shape | ΔE (kcal/mol) |
| --- | --- | --- |
| 1 | C1-C2-S3-C4 -141°; C2-S3-C4-N5 -2°; N6-C7-C8-O9 121°; C7-C8-O9-C10 -72°; C8-O9-C10-C11 3° | 0.00 |
| 2 | C1-C2-S3-C4 -155°; C2-S3-C4-N5 -153°; N6-C7-C8-O9 113°; C7-C8-O9-C10 177°; C8-O9-C10-C11 1° | 1.26 |
| 3 | C1-C2-S3-C4 -160°; C2-S3-C4-N5 2°; N6-C7-C8-O9 -118°; C7-C8-O9-C10 -177°; C8-O9-C10-C11 -2° | 1.86 |
| 4 | C1-C2-S3-C4 56°; C2-S3-C4-N5 62°; N6-C7-C8-O9 127°; C7-C8-O9-C10 -71°; C8-O9-C10-C11 1° | 2.49 |
| 5 | C1-C2-S3-C4 -161°; C2-S3-C4-N5 62°; N6-C7-C8-O9 -123°; C7-C8-O9-C10 -177°; C8-O9-C10-C11 -3° | 2.50 |

C[C@@H](Sc1nnc(COc2ccco2)o1)[C@H]1SC[C@H]2CCC[C@@H]21:

| conformer | shape | ΔE (kcal/mol) |
| --- | --- | --- |
| 1 | C1-C2-S3-C4 -153°; C2-S3-C4-N5 -166°; N6-C7-C8-O9 116°; C7-C8-O9-C10 -75°; C8-O9-C10-C11 4° | 0.00 |
| 2 | C1-C2-S3-C4 78°; C2-S3-C4-N5 159°; N6-C7-C8-O9 -126°; C7-C8-O9-C10 66°; C8-O9-C10-C11 7° | 1.00 |
| 3 | C1-C2-S3-C4 -148°; C2-S3-C4-N5 14°; N6-C7-C8-O9 -112°; C7-C8-O9-C10 -178°; C8-O9-C10-C11 -1° | 1.96 |
| 4 | C1-C2-S3-C4 -144°; C2-S3-C4-N5 2°; N6-C7-C8-O9 118°; C7-C8-O9-C10 178°; C8-O9-C10-C11 2° | 2.25 |
| 5 | C1-C2-S3-C4 68°; C2-S3-C4-N5 -176°; N6-C7-C8-O9 116°; C7-C8-O9-C10 72°; C8-O9-C10-C11 -150° | 2.74 |